# Conformers (calculated, isolated molecules, atoms numbered as in the SMILES, hydrogens last, ±0.4 kJ/mol)

## FC(F)(F)c1c[nH]c(S[C@@H]2CCC[C@H]3CCCCC[C@H]3OC2)c1

| conformer | shape | energy above the lowest (kJ/mol) |
| --- | --- | --- |
| 1 | F1-C2-C5-C6 114°; N7-C8-S9-C10 -96°; C8-S9-C10-C11 58° | 0.0 |
| 2 | F1-C2-C5-C6 124°; N7-C8-S9-C10 85°; C8-S9-C10-C11 50° | 3.8 |
| 3 | F1-C2-C5-C6 7°; N7-C8-S9-C10 99°; C8-S9-C10-C11 -64° | 4.7 |
| 4 | F1-C2-C5-C6 124°; N7-C8-S9-C10 90°; C8-S9-C10-C11 77° | 6.0 |

## CCO[C@H]1CC[C@H](C#N)CC1

| conformer | shape | energy above the lowest (kJ/mol) |
| --- | --- | --- |
| 1 | C1-C2-O3-C4 179°; C2-O3-C4-C5 78°; O3 on C4 equatorial; C8 on C7 equatorial | 0.0 |
| 2 | C1-C2-O3-C4 -85°; C2-O3-C4-C5 154°; O3 on C4 equatorial; C8 on C7 equatorial | 4.6 |
| 3 | C1-C2-O3-C4 176°; C2-O3-C4-C5 -68°; O3 on C4 equatorial; C8 on C7 equatorial | 9.6 |
| 4 | C1-C2-O3-C4 71°; C2-O3-C4-C5 -92°; O3 on C4 equatorial; C8 on C7 equatorial | 19.9 |

## CO[C@@]1(NC(C)=O)C[C@@H](SC)CC[C@H]1NN

| conformer | shape | energy above the lowest (kJ/mol) |
| --- | --- | --- |
| 1 | C1-O2-C3-N4 -70°; O2-C3-N4-C5 95°; C3-N4-C5-C6 -172°; C8-C9-S10-C11 -73°; C13-C14-N15-N16 -71°; O2 on C3 equatorial; N4 on C3 axial; S10 on C9 equatorial; N15 on C14 axial | 0.0 |
| 2 | C1-O2-C3-N4 -69°; O2-C3-N4-C5 93°; C3-N4-C5-C6 -174°; C8-C9-S10-C11 65°; C13-C14-N15-N16 -70°; O2 on C3 equatorial; N4 on C3 axial; S10 on C9 equatorial; N15 on C14 axial | 5.6 |
| 3 | C1-O2-C3-N4 -59°; O2-C3-N4-C5 -58°; C3-N4-C5-C6 177°; C8-C9-S10-C11 68°; C13-C14-N15-N16 -70°; O2 on C3 equatorial; N4 on C3 axial; S10 on C9 equatorial; N15 on C14 axial | 9.2 |
| 4 | C1-O2-C3-N4 -58°; O2-C3-N4-C5 -59°; C3-N4-C5-C6 180°; C8-C9-S10-C11 -69°; C13-C14-N15-N16 -70°; O2 on C3 equatorial; N4 on C3 axial; S10 on C9 equatorial; N15 on C14 axial | 10.5 |
| 5 | C1-O2-C3-N4 55°; O2-C3-N4-C5 54°; C3-N4-C5-C6 11°; C8-C9-S10-C11 -170°; C13-C14-N15-N16 -75°; O2 on C3 equatorial; N4 on C3 axial; S10 on C9 equatorial; N15 on C14 axial | 11.2 |

## CO[C@@]1(NC(C)=O)C[C@H](SC)CC[C@@H]1NN

| conformer | shape | energy above the lowest (kJ/mol) |
| --- | --- | --- |
| 1 | C1-O2-C3-N4 -59°; O2-C3-N4-C5 83°; C3-N4-C5-C6 175°; C8-C9-S10-C11 159°; C13-C14-N15-N16 67°; O2 on C3 equatorial; N4 on C3 axial; S10 on C9 axial; N15 on C14 equatorial | 0.0 |
| 2 | C1-O2-C3-N4 -57°; O2-C3-N4-C5 84°; C3-N4-C5-C6 174°; C8-C9-S10-C11 161°; C13-C14-N15-N16 66°; O2 on C3 equatorial; N4 on C3 axial; S10 on C9 axial; N15 on C14 equatorial | 0.7 |
| 3 | C1-O2-C3-N4 -65°; O2-C3-N4-C5 87°; C3-N4-C5-C6 167°; C8-C9-S10-C11 68°; C13-C14-N15-N16 65°; O2 on C3 axial; N4 on C3 equatorial; S10 on C9 equatorial; N15 on C14 axial | 5.5 |
| 4 | C1-O2-C3-N4 -62°; O2-C3-N4-C5 88°; C3-N4-C5-C6 171°; C8-C9-S10-C11 170°; C13-C14-N15-N16 63°; O2 on C3 axial; N4 on C3 equatorial; S10 on C9 equatorial; N15 on C14 axial | 7.9 |
| 5 | C1-O2-C3-N4 -167°; O2-C3-N4-C5 72°; C3-N4-C5-C6 -173°; C8-C9-S10-C11 68°; C13-C14-N15-N16 69°; O2 on C3 equatorial; N4 on C3 axial; S10 on C9 axial; N15 on C14 equatorial | 8.9 |

## CO[C@@]1(NC(C)=O)C[C@H](SC)CC[C@H]1NN

| conformer | shape | energy above the lowest (kJ/mol) |
| --- | --- | --- |
| 1 | C1-O2-C3-N4 -62°; O2-C3-N4-C5 90°; C3-N4-C5-C6 178°; C8-C9-S10-C11 65°; C13-C14-N15-N16 -64°; O2 on C3 axial; N4 on C3 equatorial; S10 on C9 equatorial; N15 on C14 equatorial | 0.0 |
| 2 | C1-O2-C3-N4 -63°; O2-C3-N4-C5 89°; C3-N4-C5-C6 179°; C8-C9-S10-C11 170°; C13-C14-N15-N16 45°; O2 on C3 axial; N4 on C3 equatorial; S10 on C9 equatorial; N15 on C14 equatorial; hydrogen bond N16-H···O2 2.07 Å | 15.4 |
| 3 | C1-O2-C3-N4 53°; O2-C3-N4-C5 62°; C3-N4-C5-C6 -172°; C8-C9-S10-C11 69°; C13-C14-N15-N16 -72°; O2 on C3 axial; N4 on C3 equatorial; S10 on C9 equatorial; N15 on C14 equatorial | 18.0 |
| 4 | C1-O2-C3-N4 -71°; O2-C3-N4-C5 -179°; C3-N4-C5-C6 172°; C8-C9-S10-C11 170°; C13-C14-N15-N16 -149°; O2 on C3 axial; N4 on C3 equatorial; S10 on C9 equatorial; N15 on C14 equatorial | 19.7 |
| 5 | C1-O2-C3-N4 -69°; O2-C3-N4-C5 -177°; C3-N4-C5-C6 163°; C8-C9-S10-C11 169°; C13-C14-N15-N16 -144°; O2 on C3 axial; N4 on C3 equatorial; S10 on C9 equatorial; N15 on C14 equatorial | 22.6 |

## CC(=O)NC[C@@H](CC=O)N(C)C

| conformer | shape | energy above the lowest (kJ/mol) |
| --- | --- | --- |
| 1 | C1-C2-N4-C5 -174°; C2-N4-C5-C6 -172°; N4-C5-C6-C7 -177°; C5-C6-C7-C8 -78°; C6-C7-C8-O9 -6° | 0.0 |
| 2 | C1-C2-N4-C5 -178°; C2-N4-C5-C6 -170°; N4-C5-C6-C7 -176°; C5-C6-C7-C8 -144°; C6-C7-C8-O9 12° | 1.2 |
| 3 | C1-C2-N4-C5 -176°; C2-N4-C5-C6 77°; N4-C5-C6-C7 69°; C5-C6-C7-C8 -71°; C6-C7-C8-O9 120° | 2.6 |
| 4 | C1-C2-N4-C5 -179°; C2-N4-C5-C6 -155°; N4-C5-C6-C7 -178°; C5-C6-C7-C8 -70°; C6-C7-C8-O9 126° | 2.7 |
| 5 | C1-C2-N4-C5 177°; C2-N4-C5-C6 159°; N4-C5-C6-C7 -73°; C5-C6-C7-C8 -72°; C6-C7-C8-O9 -9° | 4.8 |